Calculated reaction enthalpies from bond strengths (gas phase, 298.15 K, bond dissociation enthalpies in kcal/mol, machine-learned potential, ±0.4 kcal/mol)

PCCCl + [H][H] -> Cl + CCP: ΔH -15.0 kcal/mol
  broken: Cl-C in PCCCl 83.4, H-H in [H][H] 104.1
  formed: Cl-H in Cl 103.0, C-H in CCP 99.5